## Conformers of OCC/N=C/CCc1ccccc1 (calculated, isolated molecules, atoms numbered as in the SMILES, hydrogens last, machine-learned potential, ±0.1 kcal/mol)

conformer: shape | energy above the lowest (kcal/mol)
1: H14-O1-C2-C3 67°; O1-C2-C3-N4 -67°; C2-C3-N4-C5 115°; N4-C5-C6-C7 118°; C5-C6-C7-C8 -61° | 0.00
2: H14-O1-C2-C3 56°; O1-C2-C3-N4 -58°; C2-C3-N4-C5 -117°; N4-C5-C6-C7 -4°; C5-C6-C7-C8 -68° | 0.96
3: H14-O1-C2-C3 -49°; O1-C2-C3-N4 58°; C2-C3-N4-C5 121°; N4-C5-C6-C7 110°; C5-C6-C7-C8 -56° | 1.28
4: H14-O1-C2-C3 44°; O1-C2-C3-N4 -58°; C2-C3-N4-C5 -127°; N4-C5-C6-C7 -105°; C5-C6-C7-C8 -59°; hydrogen bond O1-H···N4 2.29 Å | 1.69
5: H14-O1-C2-C3 46°; O1-C2-C3-N4 -58°; C2-C3-N4-C5 -132°; N4-C5-C6-C7 113°; C5-C6-C7-C8 62°; hydrogen bond O1-H···N4 2.29 Å | 1.73